## Reaction enthalpies from bond strengths, calculated (isolated molecules, 298.15 K, bond dissociation enthalpies in kcal/mol, ±0.5 kcal/mol)

O=S(=O)(O)OCCl + bromine (BrBr) → O=S(=O)(O)OC(Cl)Br + hydrogen bromide (Br): ΔH -4.1 kcal/mol
  broken: C-H in O=S(=O)(O)OCCl 100.3, Br-Br in bromine (BrBr) 46.0
  formed: C-Br in O=S(=O)(O)OC(Cl)Br 63.2, H-Br in hydrogen bromide (Br) 87.2